## Reaction enthalpies from bond strengths (calculated, gas phase, 298.15 K, bond dissociation enthalpies in kcal/mol, ±0.5 kcal/mol)

COCC(C)(C)SC + Br (hydrogen bromide) → COCC(C)(C)Br + CS (methanethiol): ΔH 0.7 kcal/mol
  broken: C-S in COCC(C)(C)SC 71.4, Br-H in Br (hydrogen bromide) 87.2
  formed: C-Br in COCC(C)(C)Br 71.8, S-H in CS (methanethiol) 86.1